Computed effects of one substituent (gas phase, 298.15 K, ±2 kJ/mol):

Bond dissociation enthalpy

| substituent | molecule | product | bond dissociation enthalpy (kJ/mol) |
| --- | --- | --- | --- |
| ethyl | C#CCCCCC | C#CC[CH2] + [CH2]CC | 376 |
| aminomethyl | C#CCCCCN | C#CC[CH2] + [CH2]CN | 378 |
| ethynyl | C#CCCCC#C | C#C[CH2] + C#CC[CH2] | 335 |
| methylthio | C#CCCCSC | C#CC[CH2] + [CH2]SC | 347 |
| 2-hydroxyethyl | C#CCCCCCO | C#CC[CH2] + [CH2]CCO | 377 |
| hydroxy | C#CCCCO | C#CC[CH2] + [CH2]O | 368 |
| methyl | C#CCCCC | C#CC[CH2] + [CH2]C | 375 |
| nitro | C#CCCC[N+](=O)[O-] | C#CC[CH2] + [CH2][N+](=O)[O-] | 384 |
| fluoro | C#CCCCF | C#CC[CH2] + [CH2]F | 390 |
| bromo | C#CCCCBr | C#CC[CH2] + [CH2]Br | 382 |
| formyl | C#CCCCC=O | C#CC[CH2] + [CH2]C=O | 353 |
| propargyl | C#CCCCCC#C | C#CC[CH2] + C#CC[CH2] | 383 |
| H | C#CCCC | C#CC[CH2] + [CH3] | 379 |
| acetoxy | C#CCCCOC(C)=O | C#CC[CH2] + [CH2]OC(C)=O | 380 |
| benzyl | C#CCCCCc1ccccc1 | C#CC[CH2] + [CH2]Cc1ccccc1 | 380 |
| methylsulfonyl | C#CCCCS(C)(=O)=O | C#CC[CH2] + [CH2]S(C)(=O)=O | 392 |
| trifluoromethyl | C#CCCCC(F)(F)F | C#CC[CH2] + [CH2]C(F)(F)F | 393 |
| carbamoyl | C#CCCCC(N)=O | C#CC[CH2] + [CH2]C(N)=O | 369 |
| hydroxymethyl | C#CCCCCO | C#CC[CH2] + [CH2]CO | 379 |
| tert-butyl | C#CCCCC(C)(C)C | C#CC[CH2] + [CH2]C(C)(C)C | 376 |

| substituent | molecule | product | bond dissociation enthalpy (kJ/mol) |
| --- | --- | --- | --- |
| tert-butyl | CC(C)(C)c1ccc(Br)s1 | CC(C)(C)c1c[c]c(Br)s1 + [H] | 488 |
| methylsulfonyl | CS(=O)(=O)c1ccc(Br)s1 | CS(=O)(=O)c1c[c]c(Br)s1 + [H] | 491 |
| bromo | Brc1ccc(Br)s1 | Brc1[c]cc(Br)s1 + [H] | 488 |
| cyano | N#Cc1ccc(Br)s1 | N#Cc1c[c]c(Br)s1 + [H] | 492 |
| cyclopropyl | Brc1ccc(C2CC2)s1 | Brc1[c]cc(C2CC2)s1 + [H] | 488 |
| nitro | O=[N+]([O-])c1ccc(Br)s1 | O=[N+]([O-])c1c[c]c(Br)s1 + [H] | 491 |
| fluoro | Fc1ccc(Br)s1 | Fc1c[c]c(Br)s1 + [H] | 489 |
| H | Brc1cccs1 (2-bromothiophene) | Brc1[c]ccs1 + [H] | 489 |
| methoxy | COc1ccc(Br)s1 | COc1c[c]c(Br)s1 + [H] | 487 |
| dimethylamino | CN(C)c1ccc(Br)s1 | CN(C)c1c[c]c(Br)s1 + [H] | 486 |
| methylthio | CSc1ccc(Br)s1 | CSc1c[c]c(Br)s1 + [H] | 488 |
| ethynyl | C#Cc1ccc(Br)s1 | C#Cc1c[c]c(Br)s1 + [H] | 490 |
| hydroxymethyl | OCc1ccc(Br)s1 | OCc1c[c]c(Br)s1 + [H] | 489 |
| chloro | Clc1ccc(Br)s1 | Clc1c[c]c(Br)s1 + [H] | 489 |
| methoxycarbonyl | COC(=O)c1ccc(Br)s1 | COC(=O)c1c[c]c(Br)s1 + [H] | 491 |
| benzyl | Brc1ccc(Cc2ccccc2)s1 | Brc1[c]cc(Cc2ccccc2)s1 + [H] | 487 |
| isopropyl | CC(C)c1ccc(Br)s1 | CC(C)c1c[c]c(Br)s1 + [H] | 488 |

Proton affinity

| substituent | molecule | product | proton affinity (kJ/mol) |
| --- | --- | --- | --- |
| acetyl | CC(=O)c1cccnc1C(=O)N=[N+]=[N-] | CC(=O)c1ccc[nH+]c1C(=O)N=[N+]=[N-] | 917 |
| bromo | [N-]=[N+]=NC(=O)c1ncccc1Br | [N-]=[N+]=NC(=O)c1[nH+]cccc1Br | 918 |
| cyclopropyl | [N-]=[N+]=NC(=O)c1ncccc1C1CC1 | [N-]=[N+]=NC(=O)c1[nH+]cccc1C1CC1 | 946 |
| aminomethyl | [N-]=[N+]=NC(=O)c1ncccc1CN | [N-]=[N+]=NC(=O)c1[nH+]cccc1CN | 946 |
| H | [N-]=[N+]=NC(=O)c1ccccn1 (2-azidocarbonylpyridine) | [N-]=[N+]=NC(=O)c1cccc[nH+]1 | 930 |
| dimethylamino | CN(C)c1cccnc1C(=O)N=[N+]=[N-] | CN(C)c1ccc[nH+]c1C(=O)N=[N+]=[N-] | 970 |
| cyano | N#Cc1cccnc1C(=O)N=[N+]=[N-] | N#Cc1ccc[nH+]c1C(=O)N=[N+]=[N-] | 889 |
| hydroxy | [N-]=[N+]=NC(=O)c1ncccc1O | [N-]=[N+]=NC(=O)c1[nH+]cccc1O | 919 |